Conformers (calculated, isolated molecules, atoms numbered as in the SMILES, hydrogens last, machine-learned potential, ±0.4 kJ/mol)

**C#C[C@H]1CCC[C@H]1N(C)[C@@]12CCCC[C@@H]1SCSC2**

conformer: shape | ΔE (kJ/mol)
1: C6-C7-N8-C9 53°; C7-N8-C10-C11 -82°; N8 on C10 equatorial; C19 on C10 axial; S16 on C15 equatorial; N8 on C10 axial; C11 on C10 equatorial; C14 on C15 axial | 0.00
2: C6-C7-N8-C9 37°; C7-N8-C10-C11 60° | 2.51
3: C6-C7-N8-C9 37°; C7-N8-C10-C11 60° | 2.87
4: C6-C7-N8-C9 169°; C7-N8-C10-C11 -44° | 17.40
5: C6-C7-N8-C9 51°; C7-N8-C10-C11 71° | 20.69

**C#C[C@H]1CCC[C@]23CC[C@H](F)[C@H](CN)[C@@H]2C[C@@H](C=C)C[C@@H]13**

1: C10-C12-C13-N14 91°; C12-C13-N14-H38 -65°; C16-C17-C18-C19 -123° | 0.00
2: C10-C12-C13-N14 91°; C12-C13-N14-H38 -65°; C16-C17-C18-C19 126° | 0.05
3: C10-C12-C13-N14 -177°; C12-C13-N14-H38 -168°; C16-C17-C18-C19 126° | 6.93
4: C10-C12-C13-N14 -177°; C12-C13-N14-H38 -167°; C16-C17-C18-C19 -122° | 7.29
5: C10-C12-C13-N14 -174°; C12-C13-N14-H38 -57°; C16-C17-C18-C19 -122° | 9.20

**C#C[C@H]1CCC[C@]23CC[C@@H](F)[C@H](CN)[C@@H]2C[C@@H](C=C)C[C@H]13**

1: C10-C12-C13-N14 73°; C12-C13-N14-H38 67°; C16-C17-C18-C19 -118°; C2 on C3 axial; C8 on C7 axial; C15 on C7 equatorial; C20 on C21 axial; C6 on C7 axial; C21 on C7 equatorial; F11 on C10 axial; C13 on C12 axial; C16 on C15 equatorial; C6 on C7 axial; C8 on C7 equatorial; C12 on C15 equatorial; C18 on C17 axial; C3 on C21 equatorial | 0.00
2: C10-C12-C13-N14 74°; C12-C13-N14-H38 67°; C16-C17-C18-C19 -11°; C2 on C3 axial; C8 on C7 axial; C15 on C7 equatorial; C20 on C21 axial; C6 on C7 axial; C21 on C7 equatorial; F11 on C10 axial; C13 on C12 axial; C16 on C15 equatorial; C6 on C7 axial; C8 on C7 equatorial; C12 on C15 equatorial; C18 on C17 axial; C3 on C21 equatorial | 0.18
3: C10-C12-C13-N14 -18°; C12-C13-N14-H38 76°; C16-C17-C18-C19 -11°; C2 on C3 axial; C8 on C7 axial; C15 on C7 equatorial; C20 on C21 axial; C6 on C7 axial; C21 on C7 equatorial; F11 on C10 axial; C13 on C12 axial; C16 on C15 equatorial; C6 on C7 axial; C8 on C7 equatorial; C12 on C15 equatorial; C18 on C17 axial; C3 on C21 equatorial | 15.93
4: C10-C12-C13-N14 56°; C12-C13-N14-H38 58°; C16-C17-C18-C19 137° | 18.91
5: C10-C12-C13-N14 76°; C12-C13-N14-H38 68°; C16-C17-C18-C19 -118° | 20.87

**C#C[C@H]1CCC[C@H]2[C@H]1C[C@@H]2F**

1: C2 on C3 axial; C10 on C7 equatorial; C9 on C8 equatorial | 0.00
2: differs in other angles | 17.88